A relaxed molecule: calculated positions (Å); atoms in the order of the SMILES, hydrogens last

**CC(C)C(=N)CS(C)(=O)=O**

| atom | x (Å) | y (Å) | z (Å) |
| --- | --- | --- | --- |
| C1 | 1.553 | 1.797 | 0.860 |
| C2 | 0.609 | 0.632 | 1.107 |
| C3 | -0.125 | 0.800 | 2.441 |
| C4 | -0.398 | 0.443 | -0.003 |
| N5 | -0.730 | 1.292 | -0.894 |
| C6 | -1.072 | -0.906 | -0.064 |
| S7 | -0.192 | -2.018 | -1.149 |
| C8 | -0.551 | -1.403 | -2.761 |
| O9 | -0.791 | -3.313 | -1.012 |
| O10 | 1.212 | -1.849 | -0.899 |
| H11 | 2.296 | 1.843 | 1.653 |
| H12 | 1.021 | 2.750 | 0.859 |
| H13 | 2.077 | 1.688 | -0.089 |
| H14 | 1.194 | -0.291 | 1.144 |
| H15 | -0.801 | -0.029 | 2.646 |
| H16 | 0.593 | 0.852 | 3.258 |
| H17 | -0.709 | 1.721 | 2.440 |
| H18 | -0.196 | 2.153 | -0.786 |
| H19 | -2.092 | -0.831 | -0.432 |
| H20 | -1.062 | -1.427 | 0.893 |
| H21 | -0.292 | -0.350 | -2.806 |
| H22 | 0.061 | -1.992 | -3.441 |
| H23 | -1.606 | -1.558 | -2.964 |